Reaction enthalpies from bond strengths, computed (gas phase, 298.15 K, bond dissociation enthalpies in kJ/mol, ±2 kJ/mol)

O=NCCC1CCC1 + CCl → CN=O + ClCCC1CCC1; broken N-C in O=NCCC1CCC1 169, C-Cl in CCl 350; formed N-C in CN=O 166, C-Cl in ClCCC1CCC1 357; ΔH 519 - 523 = -4 kJ/mol

O=NCCC1CO1 + N → NCN=O + CC1CO1; broken C-C in O=NCCC1CO1 243, N-H in N 449; formed C-N in NCN=O 251, C-H in CC1CO1 417; ΔH 692 - 668 = 24 kJ/mol